**Calculated proton affinities of FC(F)C(Br)CS (isolated molecules, 298.15 K, ±0.4 kcal/mol)**

ion formed: atom | proton affinity (kcal/mol)
FC(F)C(Br)C[SH2+]: S | 186.3